## Isomers (computed, isolated molecules, 298.15 K, from a machine-learned potential, ±0.5 kcal/mol)

### C6H6N2O3

{"isomer": "O=[N+]([O-])c1ccccc1NO", "delta_h_relative_to_the_lowest_isomer_listed_kcal_per_mol": 101.4}
{"isomer": "O=[N+]([O-])c1ccc(NO)cc1", "delta_h_relative_to_the_lowest_isomer_listed_kcal_per_mol": 100.3}
{"isomer": "COc1cnncc1C(=O)O", "delta_h_relative_to_the_lowest_isomer_listed_kcal_per_mol": 32.3}
{"isomer": "COc1nnccc1C(=O)O", "delta_h_relative_to_the_lowest_isomer_listed_kcal_per_mol": 24.6}
{"isomer": "COc1ncncc1C(=O)O", "delta_h_relative_to_the_lowest_isomer_listed_kcal_per_mol": 0.0}

### C10H19N3O6S2

{"isomer": "COC(=O)[C@H]1N[C@H]2[C@@H](C)NN[C@]2(S(C)(=O)=O)[C@H]1S(C)(=O)=O", "delta_h_relative_to_the_lowest_isomer_listed_kcal_per_mol": 11.4}
{"isomer": "COC(=O)[C@H]1N[C@H]2[C@H](C)NN[C@]2(S(C)(=O)=O)[C@H]1S(C)(=O)=O", "delta_h_relative_to_the_lowest_isomer_listed_kcal_per_mol": 6.2}
{"isomer": "COC(=O)[C@H]1N[C@@H]2[C@H](C)NN[C@@]2(S(C)(=O)=O)[C@H]1S(C)(=O)=O", "delta_h_relative_to_the_lowest_isomer_listed_kcal_per_mol": 2.6}
{"isomer": "COC(=O)[C@H]1N[C@H]2[C@@H](C)NN[C@]2(S(C)(=O)=O)[C@@H]1S(C)(=O)=O", "delta_h_relative_to_the_lowest_isomer_listed_kcal_per_mol": 0.0}

### C6H11BO3

{"isomer": "OCC[C@H]1[C@H]2[C@@H](B(O)O)[C@@H]12", "delta_h_relative_to_the_lowest_isomer_listed_kcal_per_mol": 10.8}
{"isomer": "OB(O)CO/C=C/C1CC1", "delta_h_relative_to_the_lowest_isomer_listed_kcal_per_mol": 0.0}